## Acidities of C=CCC(N)CCl (calculated, gas phase, 298.15 K, machine-learned potential, ±0.019 eV)

| ion formed | atom | deprotonation enthalpy (eV) |
| --- | --- | --- |
| C=CCC([NH-])CCl | N | 16.531 |